Tautomers, calculated (gas phase, 298.15 K, from a machine-learned potential, ±0.4 kcal/mol)

tautomer A	tautomer B	ΔH (A to B) (kcal/mol)	ΔG (A to B) (kcal/mol)
C=C1NC([N+](=O)[O-])=CS1	Cc1nc([N+](=O)[O-])cs1	-21.3	-21.4
N#Cc1csc(=N)[nH]1	N#Cc1csc(N)n1	-13.2	-12.7
N=C(O)c1cscn1	NC(=O)c1cscn1	-12.8	-13.2
N=C(O)c1nc(F)cs1	NC(=O)c1nc(F)cs1	-12.8	-13.3
N=C(O)c1nccs1	NC(=O)c1nccs1	-13.6	-13.9
N=c1[nH]c(CN)cs1	NCc1csc(N)n1	-8.0	-8.2
NCc1csc(=O)[nH]1	NCc1csc(O)n1	8.9	8.7
NCC1=NC(=S)CS1	NCc1nc(S)cs1	-7.4	-8.0
N=c1[nH]c(N)cs1	Nc1csc(N)n1	-10.7	-10.6
Nc1csc(=O)[nH]1	Nc1csc(O)n1	5.6	5.8
Nc1csc(=S)[nH]1	Nc1csc(S)n1	0.4	-0.2